Geometry (computed, isolated molecules, Å, at the energy minimum)

15
C5H7N3
C -0.03 -2.16 -0.01
N 1.27 1.12 1.09
H 0.73 1.95 1.29
H -1.43 2.02 -1.34
H -1.97 -0.25 -1.76
N -0.73 1.86 -0.63
C -0.47 0.49 -0.44
H 1.52 -1.57 1.37
C -1.19 -0.52 -1.06
N -1.00 -1.82 -0.86
C 0.53 0.12 0.48
H 1.79 0.81 1.90
H 0.13 -3.22 0.15
C 0.75 -1.23 0.68
H 0.10 2.38 -0.87

Structure: Nc1ccncc1N

15
C5H5N3O2
H 0.58 -0.20 2.44
O 0.24 1.69 2.15
C -0.10 0.78 0.06
H -0.30 -1.90 -2.59
H 0.28 -2.55 -0.30
H -0.63 2.06 -1.56
O -0.30 3.01 0.53
H 0.71 -1.86 1.93
C 0.09 -1.51 -0.54
C 0.17 -0.54 0.48
N 0.48 -0.90 1.74
C -0.24 -1.15 -1.82
N -0.50 0.11 -2.22
C -0.43 1.04 -1.27
N -0.05 1.90 0.97

Structure: Nc1ccncc1[N+](=O)[O-]